**Conformers (calculated, isolated molecules, atoms numbered as in the SMILES, hydrogens last, from a machine-learned potential, ±0.4 kJ/mol)**

**CC(C)(CN)c1ccc(Cl)c2c1CCC2**

conformer	shape	ΔE (kJ/mol)
1	C1-C2-C4-N5 -71°; C2-C4-N5-H24 -53°; C1-C2-C6-C7 -9°	0.00
2	C1-C2-C4-N5 176°; C2-C4-N5-H24 -65°; C1-C2-C6-C7 103°	4.47
3	C1-C2-C4-N5 -66°; C2-C4-N5-H24 171°; C1-C2-C6-C7 -149°	4.81
4	C1-C2-C4-N5 -53°; C2-C4-N5-H24 79°; C1-C2-C6-C7 130°	5.56
5	C1-C2-C4-N5 -175°; C2-C4-N5-H24 175°; C1-C2-C6-C7 -101°	5.77

**C/C(=C/c1cccs1)P(C)C**

conformer	shape	ΔE (kJ/mol)
1	C2-C3-C4-C5 -179°; C1-C2-P9-C10 -23°	0.00
2	C2-C3-C4-C5 39°; C1-C2-P9-C10 -126°	4.28
3	C2-C3-C4-C5 -19°; C1-C2-P9-C10 -83°	4.38
4	C2-C3-C4-C5 71°; C1-C2-P9-C10 -161°	18.71

**C/C(=C\c1cccs1)P(C)C**

conformer	shape	ΔE (kJ/mol)
1	C2-C3-C4-C5 21°; C1-C2-P9-C10 55°	0.00
2	C2-C3-C4-C5 1°; C1-C2-P9-C10 172°	0.61
3	C2-C3-C4-C5 -21°; C1-C2-P9-C10 -174°	0.91
4	C2-C3-C4-C5 23°; C1-C2-P9-C10 -125°	11.69

**C=C[C@H](C=O)C[C@H](C=C)c1ccc(C#N)cc1**

conformer	shape	ΔE (kJ/mol)
1	C1-C2-C3-C4 -109°; C2-C3-C4-O5 -112°; C2-C3-C6-C7 -174°; C3-C6-C7-C8 -177°; C6-C7-C8-C9 -129°	0.00
2	C1-C2-C3-C4 120°; C2-C3-C4-O5 -122°; C2-C3-C6-C7 -171°; C3-C6-C7-C8 -177°; C6-C7-C8-C9 -129°	3.61
3	C1-C2-C3-C4 -110°; C2-C3-C4-O5 -125°; C2-C3-C6-C7 -70°; C3-C6-C7-C8 -71°; C6-C7-C8-C9 -12°	3.75
4	C1-C2-C3-C4 -107°; C2-C3-C4-O5 -101°; C2-C3-C6-C7 -157°; C3-C6-C7-C8 -54°; C6-C7-C8-C9 116°	4.22
5	C1-C2-C3-C4 33°; C2-C3-C4-O5 -125°; C2-C3-C6-C7 -59°; C3-C6-C7-C8 -60°; C6-C7-C8-C9 120°	6.56